Vibrations (computed, gas phase, harmonic)

CC(C)C[C@H](Cl)[Si](C)(C)C, C8H19ClSi:

Harmonic vibrations (cm^-1): 28, 44, 83, 96, 134, 147, 153, 161, 175, 186, 197, 212, 233, 247, 262, 302, 319, 397, 423, 457, 612, 639, 681, 703, 706, 750, 764, 789, 831, 865, 868, 882, 901, 932, 966, 976, 1052, 1128, 1146, 1191, 1203, 1236, 1287, 1289, 1295, 1297, 1345, 1381, 1392, 1407, 1422, 1457, 1460, 1461, 1467, 1469, 1473, 1479, 1494, 1501, 1511, 1519, 3000, 3023, 3026, 3026, 3030, 3030, 3046, 3056, 3072, 3096, 3102, 3107, 3109, 3111, 3111, 3113, 3114, 3120, 3124
Zero-point energy: 158.5 kcal/mol
Entropy at 298.15 K (vibrations below 60 cm^-1 counted as 60): 515.9 J/(mol K)
Rotational constants (GHz): 1.299, 0.564, 0.497

C#CC(C)(C)CC(=O)OC, C8H12O2:

Harmonic vibrations (cm^-1): 26, 91, 109, 155, 172, 182, 192, 253, 264, 277, 341, 354, 367, 403, 538, 557, 600, 645, 652, 715, 756, 895, 918, 930, 965, 1000, 1052, 1058, 1159, 1186, 1192, 1221, 1256, 1269, 1302, 1393, 1399, 1422, 1458, 1480, 1491, 1497, 1505, 1509, 1513, 1520, 1794, 2166, 3044, 3047, 3056, 3066, 3098, 3120, 3123, 3147, 3148, 3149, 3181, 3463
Zero-point energy: 115.6 kcal/mol
Entropy at 298.15 K (vibrations below 60 cm^-1 counted as 60): 438.6 J/(mol K)
Rotational constants (GHz): 2.804, 0.717, 0.655

CC[C@H]1CO[C@@H](CCCc2ccsc2)[C@H]1O, C13H20O2S:

Harmonic vibrations (cm^-1): 22, 28, 39, 58, 72, 91, 114, 130, 182, 199, 212, 235, 260, 292, 312, 338, 385, 400, 444, 473, 510, 565, 600, 648, 686, 694, 705, 722, 758, 793, 806, 843, 851, 858, 876, 893, 901, 947, 954, 977, 991, 1022, 1038, 1049, 1066, 1080, 1092, 1099, 1102, 1130, 1169, 1182, 1190, 1201, 1234, 1253, 1260, 1265, 1274, 1292, 1307, 1317, 1332, 1337, 1354, 1366, 1386, 1399, 1410, 1416, 1422, 1429, 1442, 1450, 1489, 1490, 1493, 1506, 1510, 1516, 1531, 1587, 2965, 3021, 3026, 3031, 3034, 3037, 3038, 3044, 3062, 3078, 3080, 3084, 3096, 3110, 3112, 3123, 3205, 3239, 3252, 3795
Zero-point energy: 195.5 kcal/mol
Entropy at 298.15 K (vibrations below 60 cm^-1 counted as 60): 552.3 J/(mol K)
Rotational constants (GHz): 1.049, 0.161, 0.148

CC[C@H]1CO[C@@H](CCCc2ccsc2)[C@@H]1O, C13H20O2S:

Harmonic vibrations (cm^-1): 20, 28, 33, 45, 64, 78, 107, 142, 178, 185, 220, 232, 260, 283, 308, 336, 348, 408, 445, 470, 522, 552, 563, 575, 647, 665, 669, 696, 761, 788, 797, 846, 862, 873, 892, 901, 911, 941, 964, 989, 1008, 1041, 1047, 1067, 1085, 1099, 1105, 1111, 1130, 1155, 1160, 1175, 1181, 1201, 1217, 1236, 1256, 1263, 1279, 1301, 1314, 1324, 1330, 1349, 1364, 1373, 1380, 1396, 1401, 1419, 1429, 1440, 1446, 1448, 1473, 1491, 1496, 1501, 1510, 1513, 1533, 1586, 2967, 2992, 3011, 3022, 3029, 3030, 3034, 3035, 3036, 3057, 3073, 3079, 3080, 3095, 3108, 3116, 3206, 3239, 3253, 3837
Zero-point energy: 195.2 kcal/mol
Entropy at 298.15 K (vibrations below 60 cm^-1 counted as 60): 556.1 J/(mol K)
Rotational constants (GHz): 1.115, 0.174, 0.160